**Proton affinities (computed, gas phase, 298.15 K, ±2 kJ/mol)**

O=C1CCCCN1F

ion formed,atom,proton affinity (kJ/mol)
[OH+]=C1CCCCN1F,O,879.7

O=C1CCCCN1O

ion formed,atom,proton affinity (kJ/mol)
ON1CCCCC1=[OH+],O,894.1

O=C1CCCCN1[N+](=O)[O-]

ion formed,atom,proton affinity (kJ/mol)
O=[N+]([O-])N1CCCCC1=[OH+],O,863.5

O=CC1CCN(CO)C(=O)C1

ion formed,atom,proton affinity (kJ/mol)
O=CC1CCN(CO)C(=[OH+])C1,O,908.0

O=CC1CCN(Cl)C(=O)C1

ion formed,atom,proton affinity (kJ/mol)
O=CC1CCN(Cl)C(=[OH+])C1,O,885.8

O=CC1CCN(F)C(=O)C1

ion formed,atom,proton affinity (kJ/mol)
O=CC1CCN(F)C(=[OH+])C1,O,879.1
O=C1CC(C=[OH+])CCN1F,O,773.0

O=CC1CCN(S)C(=O)C1

ion formed,atom,proton affinity (kJ/mol)
O=CC1CCN(S)C(=[OH+])C1,O,899.3

O=CC1CCN(c2ccccc2)C(=O)C1

ion formed,atom,proton affinity (kJ/mol)
O=CC1CCN(c2ccccc2)C(=[OH+])C1,O,946.2

O=CN1CCC(C(=O)O)CC1=O

ion formed,atom,proton affinity (kJ/mol)
O=CN1CCC(C(=O)O)CC1=[OH+],O,869.3
O=C(O)C1CCN(C=[OH+])C(=O)C1,O,863.7
O=CN1CCC(C(O)=[OH+])CC1=O,O,806.6

O=CN1CCC(C(F)(F)F)CC1=O

ion formed,atom,proton affinity (kJ/mol)
O=C1CC(C(F)(F)F)CCN1C=[OH+],O,843.6
O=CN1CCC(C(F)(F)F)CC1=[OH+],O,827.6

O=CN1CCC(Cl)CC1=O

ion formed,atom,proton affinity (kJ/mol)
O=CN1CCC(Cl)CC1=[OH+],O,861.6
O=C1CC(Cl)CCN1C=[OH+],O,852.0

O=CN1CCC(O)CC1=O

ion formed,atom,proton affinity (kJ/mol)
O=CN1CCC(O)CC1=[OH+],O,877.4
O=C1CC(O)CCN1C=[OH+],O,862.7
O=CN1CCC([OH2+])CC1=O,O,752.2